# Computed vibrations (gas phase, harmonic)

## CO[C@H]1CC[C@@H]2CCCC[C@@H]2N1, C10H19NO

Harmonic vibrations (cm^-1): 53, 108, 117, 161, 181, 231, 281, 290, 317, 351, 383, 419, 452, 479, 516, 571, 608, 672, 752, 772, 821, 852, 873, 888, 910, 939, 966, 993, 1024, 1032, 1049, 1069, 1089, 1110, 1119, 1126, 1155, 1176, 1180, 1187, 1206, 1231, 1244, 1269, 1282, 1294, 1322, 1349, 1352, 1356, 1368, 1376, 1387, 1391, 1393, 1394, 1415, 1420, 1471, 1480, 1485, 1493, 1496, 1497, 1499, 1506, 1510, 1520, 2973, 2975, 2994, 3012, 3014, 3022, 3023, 3034, 3034, 3043, 3055, 3062, 3068, 3075, 3083, 3085, 3096, 3136, 3534
Zero-point energy: 751 kJ/mol
Entropy at 298.15 K (vibrations below 60 cm^-1 counted as 60): 432.3 J/(mol K)
Rotational constants (GHz): 1.970, 0.600, 0.504

## CC(=O)Oc1ccc2cc(C(N)=O)oc2c1, C11H9NO4

Harmonic vibrations (cm^-1): 17, 50, 58, 74, 86, 108, 141, 176, 217, 268, 277, 320, 360, 375, 434, 444, 509, 547, 562, 592, 596, 618, 630, 677, 695, 753, 769, 785, 820, 838, 865, 866, 920, 950, 963, 985, 1028, 1071, 1094, 1108, 1136, 1161, 1208, 1247, 1266, 1290, 1328, 1367, 1401, 1409, 1466, 1480, 1487, 1524, 1610, 1636, 1650, 1669, 1762, 1826, 3068, 3142, 3185, 3201, 3218, 3226, 3274, 3614, 3755
Zero-point energy: 486 kJ/mol
Entropy at 298.15 K (vibrations below 60 cm^-1 counted as 60): 507.2 J/(mol K)
Rotational constants (GHz): 1.781, 0.228, 0.211